## Computed isomers (isolated molecules, 298.15 K, from a machine-learned potential, ±0.2 kcal/mol)

### C11H14FNO

isomer	enthalpy above the lowest of these (kcal/mol)
C/N=C(\CCCO)c1ccc(F)cc1	0.4
C/N=C(/CCCO)c1ccc(F)cc1	0.0

### C10H9NO3

isomer	enthalpy above the lowest of these (kcal/mol)
C=C[C@H]1O[C@H]1c1ccc([N+](=O)[O-])cc1	0.4
C=C[C@H]1O[C@@H]1c1ccc([N+](=O)[O-])cc1	0.0

### C9H12O3

isomer	enthalpy above the lowest of these (kcal/mol)
C=CO[C@H](C=C)/C=C\CC(=O)O	0.9
C=CO[C@H](C=C)/C=C/CC(=O)O	0.0